Electron affinities of radicals, computed (isolated molecules, 298.15 K, ±0.5 kcal/mol)

{"radical": "CC(C)(C)COC(=O)[N]CCO", "anion": "CC(C)(C)COC(=O)[N-]CCO", "electron_affinity_kcal_per_mol": 70.4}
{"radical": "CC(C)(C)COC(=O)NCC[O]", "anion": "CC(C)(C)COC(=O)NCC[O-]", "electron_affinity_kcal_per_mol": 55.6}